Computed conformers (isolated molecules, atoms numbered as in the SMILES, hydrogens last, ±0.4 kJ/mol)

C#C[C@H]1C[C@@H]1[S@@](C)=O:

conformer	shape	energy above the lowest (kJ/mol)
1	C4-C5-S6-C7 -147°	0.0
2	C4-C5-S6-C7 91°	9.6

C#CC[C@H]1C[C@H]1B(O)O:

conformer	shape	energy above the lowest (kJ/mol)
1	C2-C3-C4-C5 88°; C5-C6-B7-O8 -154°; C6-B7-O8-H17 -1°; C6-B7-O9-H18 -180°	0.0
2	C2-C3-C4-C5 -152°; C5-C6-B7-O8 -171°; C6-B7-O8-H17 180°; C6-B7-O9-H18 -7°	6.9

C#CC[C@H]1C[C@@H]1B(O)O:

conformer	shape	energy above the lowest (kJ/mol)
1	C2-C3-C4-C5 -34°; C5-C6-B7-O8 -35°; C6-B7-O8-H17 180°; C6-B7-O9-H18 0°	0.0
2	C2-C3-C4-C5 -150°; C5-C6-B7-O8 -28°; C6-B7-O8-H17 -178°; C6-B7-O9-H18 1°	1.3
3	C2-C3-C4-C5 86°; C5-C6-B7-O8 -33°; C6-B7-O8-H17 -180°; C6-B7-O9-H18 0°	2.8